Enthalpies of isomers, computed (isolated molecules, 298.15 K)

C10H9NO (±0.2 kcal/mol)

isomer,enthalpy above the lowest of these (kcal/mol)
COc1ccc(/C=C/C#N)cc1,0.0
COc1ccc(/C=C\C#N)cc1,0.4

C12H10N4O4 (±0.3 kcal/mol)

isomer,enthalpy above the lowest of these (kcal/mol)
COC(=O)/C(=C\c1ccc(/C=N/O)cn1)c1conn1,0.0
COC(=O)/C(=C/c1ccc(/C=N/O)cn1)c1conn1,0.6
COC(=O)/C(=C\c1ccc(/C=N\O)cn1)c1conn1,1.8
COC(=O)/C(=C/c1ccc(/C=N\O)cn1)c1conn1,2.5

C11H12O3S (±0.2 kcal/mol)

isomer,enthalpy above the lowest of these (kcal/mol)
CC(=O)O[C@@H]1CC[C@@H](c2cccs2)C1=O,0.0
CC(=O)O[C@@H]1CC[C@H](c2cccs2)C1=O,0.8

C9H9FO (±0.5 kcal/mol)

isomer,enthalpy above the lowest of these (kcal/mol)
O=C(F)CCc1ccccc1,0.0
O=C(CCF)c1ccccc1,13.9
O=C(CF)Cc1ccccc1,18.0
C/C(O)=C/c1ccc(F)cc1,19.5
C=C(O)Cc1ccc(F)cc1,23.4
Cc1ccc([C@@H]2O[C@H]2F)cc1,33.9
C[C@@H]1O[C@H]1c1ccc(F)cc1,36.0
F[C@@H]1O[C@@H]1Cc1ccccc1,36.4
F[C@@H]1C[C@H]1Oc1ccccc1,47.3
FC/C=C/C=C/c1ccco1,49.5
C=C(/C=C/c1ccco1)CF,49.9
FCCC=C=Cc1ccco1,65.9

C8H11FO2 (±0.2 kcal/mol)

isomer,enthalpy above the lowest of these (kcal/mol)
CC(=O)[C@@H]1CCC(=O)[C@@H](F)C1,0.0
CC(=O)[C@@H]1CCC(=O)[C@H](F)C1,0.4

C10H20O2Si (±0.6 kcal/mol)

isomer,enthalpy above the lowest of these (kcal/mol)
C=C[C@@H](OC(=O)CCC)[Si](C)(C)C,0.0
CC(=O)O[C@@H](C[Si](C)(C)C)C1CC1,0.9
CC(=O)O[C@@H](CC1CC1)[Si](C)(C)C,6.4
C=C(CO/C=C/CCO)[Si](C)(C)C,32.2